Heats of reaction, computed (gas phase, 298.15 K, from a machine-learned potential, ±0.03 eV):

{"reaction": "CC(=O)OCNC(=O)CN=[N+]=[N-] + water, O ⇌ acetic acid, CC(=O)O + [N-]=[N+]=NCC(=O)NCO", "type": "hydrolysis of the C(=O)-O bond", "delta_h_ev": 0.099, "delta_g_ev": 0.034, "log10_k": -0.6}
{"reaction": "CC(=O)OCNC(=O)CN=[N+]=[N-] + methane, C ⇌ CC(=O)NCOC(C)=O + methyl azide, CN=[N+]=[N-]", "type": "exchange of groups with methane", "delta_h_ev": 0.124, "delta_g_ev": -0.005, "log10_k": 0.1}
{"reaction": "CC(=O)OCNC(=O)CN=[N+]=[N-] + chlorine, ClCl ⇌ [N-]=[N+]=NCC(=O)NCOC(=O)CCl + hydrogen chloride, Cl", "type": "chlorination of a saturated carbon", "delta_h_ev": -0.984, "delta_g_ev": -0.936, "log10_k": 15.8}
{"reaction": "CC(=O)OCNC(=O)CN=[N+]=[N-] + acetylene, C#C ⇌ CC(=O)OCNC(=O)Cn1ccnn1", "type": "addition of acetylene to the azide", "delta_h_ev": -2.848, "delta_g_ev": -2.277, "log10_k": 38.5}
{"reaction": "CCOc1cccnc1S(N)(=O)=O + chlorine, ClCl ⇌ CCOc1cc(Cl)cnc1S(N)(=O)=O + hydrogen chloride, Cl", "type": "chlorination of the aromatic ring", "delta_h_ev": -1.218, "delta_g_ev": -1.198, "log10_k": 20.3}
{"reaction": "CCOc1cccnc1S(N)(=O)=O + chlorine, ClCl ⇌ NS(=O)(=O)c1ncccc1OCCCl + hydrogen chloride, Cl", "type": "chlorination of a saturated carbon", "delta_h_ev": -1.159, "delta_g_ev": -1.135, "log10_k": 19.2}
{"reaction": "CCOc1cccnc1S(N)(=O)=O + methane, C ⇌ ethane, CC + COc1cccnc1S(N)(=O)=O", "type": "exchange of groups with methane", "delta_h_ev": 0.278, "delta_g_ev": 0.246, "log10_k": -4.2}
{"reaction": "CCOc1cccnc1S(N)(=O)=O + chlorine, ClCl ⇌ CCOc1ccc(Cl)nc1S(N)(=O)=O + hydrogen chloride, Cl", "type": "chlorination of the aromatic ring", "delta_h_ev": -1.276, "delta_g_ev": -1.249, "log10_k": 21.1}
{"reaction": "COc1nc2ccc(C)cc2[nH]1 + chlorine, ClCl ⇌ COc1nc2ccc(C)c(Cl)c2[nH]1 + hydrogen chloride, Cl", "type": "chlorination of the aromatic ring", "delta_h_ev": -1.336, "delta_g_ev": -1.292, "log10_k": 21.8}
{"reaction": "COc1nc2ccc(C)cc2[nH]1 + nitric acid, O[N+](=O)[O-] ⇌ COc1nc2ccc(C)c([N+](=O)[O-])c2[nH]1 + water, O", "type": "nitration of the aromatic ring with nitric acid", "delta_h_ev": -1.384, "delta_g_ev": -1.268, "log10_k": 21.4}
{"reaction": "COc1nc2ccc(C)cc2[nH]1 + chlorine, ClCl ⇌ COc1nc2c(Cl)cc(C)cc2[nH]1 + hydrogen chloride, Cl", "type": "chlorination of the aromatic ring", "delta_h_ev": -1.248, "delta_g_ev": -1.228, "log10_k": 20.8}
{"reaction": "COc1nc2ccc(C)cc2[nH]1 + chlorine, ClCl ⇌ Cc1ccc2nc(OCCl)[nH]c2c1 + hydrogen chloride, Cl", "type": "chlorination of a saturated carbon", "delta_h_ev": -1.230, "delta_g_ev": -1.194, "log10_k": 20.2}